Bond dissociation enthalpy by substituent, calculated (isolated molecules, 298.15 K, from a machine-learned potential, ±0.02 eV)

substituent: molecule | product | bond dissociation enthalpy (eV)
phenyl: CC(=O)Oc1ccc(-c2ccccc2)[nH]1 | CC(=O)Oc1c[c]c(-c2ccccc2)[nH]1 + [H] | 5.169
cyclopropyl: CC(=O)Oc1ccc(C2CC2)[nH]1 | CC(=O)Oc1c[c]c(C2CC2)[nH]1 + [H] | 5.180
methyl: CC(=O)Oc1ccc(C)[nH]1 | CC(=O)Oc1c[c]c(C)[nH]1 + [H] | 5.180
hydroxymethyl: CC(=O)Oc1ccc(CO)[nH]1 | CC(=O)Oc1c[c]c(CO)[nH]1 + [H] | 5.181
H: CC(=O)Oc1ccc[nH]1 | CC(=O)Oc1c[c]c[nH]1 + [H] | 5.182
2-oxopropyl: CC(=O)Cc1ccc(OC(C)=O)[nH]1 | CC(=O)Cc1[c]cc(OC(C)=O)[nH]1 + [H] | 5.183
formyl: CC(=O)Oc1ccc(C=O)[nH]1 | CC(=O)Oc1c[c]c(C=O)[nH]1 + [H] | 5.199
methylthio: CSc1ccc(OC(C)=O)[nH]1 | CSc1[c]cc(OC(C)=O)[nH]1 + [H] | 5.199
ethynyl: C#Cc1ccc(OC(C)=O)[nH]1 | C#Cc1[c]cc(OC(C)=O)[nH]1 + [H] | 5.214
methylsulfonyl: CC(=O)Oc1ccc(S(C)(=O)=O)[nH]1 | CC(=O)Oc1c[c]c(S(C)(=O)=O)[nH]1 + [H] | 5.240
phenoxy: CC(=O)Oc1ccc(Oc2ccccc2)[nH]1 | CC(=O)Oc1c[c]c(Oc2ccccc2)[nH]1 + [H] | 5.240
fluoro: CC(=O)Oc1ccc(F)[nH]1 | CC(=O)Oc1c[c]c(F)[nH]1 + [H] | 5.265

dimethylamino: CN(C)CC(O)CCO | [CH2]N(C)C + O[CH]CCO | 3.430
amino: NCC(O)CCO | [CH2]N + O[CH]CCO | 3.529
cyclobutyl: OCCC(O)CC1CCC1 | O[CH]CCO + [CH2]C1CCC1 | 3.642
methoxycarbonyl: COC(=O)CC(O)CCO | [CH2]C(=O)OC + O[CH]CCO | 3.676
H: CC(O)CCO | [CH3] + O[CH]CCO | 3.722
acetoxy: CC(=O)OCC(O)CCO | [CH2]OC(C)=O + O[CH]CCO | 3.746
bromo: OCCC(O)CBr | O[CH]CCO + [CH2]Br | 3.763

methylthio: CCCCc1cccc(SC)c1 | CCC[CH]c1cccc(SC)c1 + [H] | 3.768
aminomethyl: CCCCc1cccc(CN)c1 | CCC[CH]c1cccc(CN)c1 + [H] | 3.810
mercapto: CCCCc1cccc(S)c1 | CCC[CH]c1cccc(S)c1 + [H] | 3.814
trifluoromethyl: CCCCc1cccc(C(F)(F)F)c1 | CCC[CH]c1cccc(C(F)(F)F)c1 + [H] | 3.814
hydroxy: CCCCc1cccc(O)c1 | CCC[CH]c1cccc(O)c1 + [H] | 3.816
hydroxymethyl: CCCCc1cccc(CO)c1 | CCC[CH]c1cccc(CO)c1 + [H] | 3.817
nitro: CCCCc1cccc([N+](=O)[O-])c1 | CCC[CH]c1cccc([N+](=O)[O-])c1 + [H] | 3.820
vinyl: C=Cc1cccc(CCCC)c1 | C=Cc1cccc([CH]CCC)c1 + [H] | 3.822
tert-butyl: CCCCc1cccc(C(C)(C)C)c1 | CCC[CH]c1cccc(C(C)(C)C)c1 + [H] | 3.823
formyl: CCCCc1cccc(C=O)c1 | CCC[CH]c1cccc(C=O)c1 + [H] | 3.826
dimethylamino: CCCCc1cccc(N(C)C)c1 | CCC[CH]c1cccc(N(C)C)c1 + [H] | 3.828
acetoxy: CCCCc1cccc(OC(C)=O)c1 | CCC[CH]c1cccc(OC(C)=O)c1 + [H] | 3.833